**Vibrations of C=C[C@H](C#N)N/C=C\c1ccc(N)cc1, C12H13N3, computed (isolated molecules, harmonic)**

Frequencies (harmonic, cm-1): 23, 32, 55, 76, 102, 147, 159, 190, 239, 269, 276, 297, 361, 385, 411, 417, 453, 488, 541, 562, 611, 624, 643, 659, 695, 722, 753, 764, 803, 836, 850, 861, 889, 948, 962, 969, 982, 992, 1016, 1033, 1088, 1109, 1130, 1146, 1159, 1200, 1228, 1263, 1307, 1317, 1318, 1336, 1350, 1357, 1429, 1456, 1459, 1496, 1561, 1623, 1656, 1674, 1695, 1706, 2284, 3046, 3154, 3168, 3169, 3171, 3183, 3185, 3187, 3190, 3249, 3525, 3567, 3670
Zero-point energy: 6.193 eV
Entropy at 298.15 K (vibrations below 60 cm^-1 counted as 60): 504.2 J/(mol K)
Rotational constants (GHz): 1.083, 0.283, 0.262